Geometry (computed, isolated molecules, Å, at the energy minimum)

46
C18H23NO3S
H 2.0509 0.3610 0.2895
O 0.4204 0.8239 -6.3401
C 1.5717 3.0963 3.2799
C 0.9482 0.7582 3.3295
H -2.2763 -2.2738 0.2974
H 0.1310 -3.1717 -2.7837
H 2.7872 1.4991 2.5157
H 0.4065 -2.1521 -6.1504
H -0.5948 -0.2851 -2.3917
C -2.1277 0.5177 0.5111
H 2.2316 -0.7596 2.5277
H 1.2763 -1.2811 3.9063
C 0.0572 -1.0685 -2.0078
H 2.2551 -0.9714 -2.1512
H -2.5682 0.1331 -1.5581
C -2.6961 -0.3665 -0.5939
C -0.6194 0.6750 0.3648
H 2.2829 3.8650 3.0122
C 1.4395 -0.4388 -1.6644
H -2.5994 1.5008 0.4885
C 1.5594 -0.5165 -0.1310
H -0.2198 1.3165 1.1489
C 1.8552 1.7615 3.0004
N 0.2685 -1.9362 -4.3146
C 1.2529 -0.6761 2.9984
H -0.9638 0.3346 4.2024
H 1.4728 0.5870 -2.0243
H -0.0466 -2.6066 -0.5177
O 0.3014 -0.5546 -4.6118
C 0.1219 -0.6699 0.3713
C -0.4884 -1.6169 -0.6811
C -0.5330 2.4374 4.2395
O 0.4448 -1.3768 -6.7377
H -3.7694 -0.5034 -0.4581
C 0.3749 3.4372 3.8963
H 2.1332 -1.3990 0.1576
H 0.1491 4.4722 4.1098
C 0.3932 -0.3029 -5.9669
H -1.4645 2.6967 4.7226
H -0.4048 1.1770 -0.5856
C -2.0090 -1.7299 -0.6121
H -2.3493 0.0760 1.4855
H -2.3709 -2.3292 -1.4520
S 0.0153 -1.5261 1.9798
C 0.1481 -2.1221 -3.0586
C -0.2479 1.1086 3.9579
SMILES: O=C(O)O/N=C\[C@@H]1CC[C@@]2(SCc3ccccc3)CCCC[C@@H]12

46
C18H23NO3S
H -2.5154 1.2986 -0.9062
C -0.3121 -0.3523 -0.0074
O 0.6870 2.4261 -6.2036
C 2.3450 -1.1661 -1.0109
C 1.4944 -0.1609 -1.7945
H -0.7045 2.6509 2.2762
N -0.1858 2.0893 -3.7411
H -1.3427 -0.2339 -3.1490
C -1.1728 -1.0020 4.7666
H 1.6920 -0.2499 -2.8631
H -0.1296 -1.5081 -1.7429
C -1.5065 -0.1448 3.7205
H -1.9219 -1.6623 5.1805
C 0.0324 -0.4495 -1.5029
C 0.7410 0.7002 3.6906
C -0.7340 1.7057 -2.6540
O 0.8398 0.1840 -6.4166
S 0.0819 1.3685 0.5223
H -2.3392 -0.3311 0.8729
C -0.9099 1.6098 2.0216
H 0.2065 -2.3746 0.3921
H 2.5720 -1.9925 0.9696
C -2.2876 0.2867 -1.2429
H 3.4044 -0.9465 -1.1477
C 0.5528 1.3252 -5.7679
H -1.9938 -1.6292 -0.2555
C 2.0115 -1.1930 0.4826
H -1.9719 1.5389 1.7893
H -3.1893 -0.1125 -1.7035
C 1.0762 -0.1500 4.7346
H 1.4895 1.3508 3.2567
H 1.7495 0.8623 -1.5069
H -0.9401 2.5321 -1.9844
H -2.5156 -0.1440 3.3278
H 0.3143 -1.3528 1.8203
C 0.1200 -1.0090 5.2733
H 2.1731 -2.1615 -1.4322
H 1.1593 0.4554 -7.2832
O 0.0913 0.9518 -4.5589
C 0.5178 -1.3864 0.7503
H 2.0830 -0.1470 5.1283
C -1.8213 -0.5682 -0.0541
H 0.3830 -1.6747 6.0828
H 2.3302 -0.2556 0.9422
C -1.0996 0.3142 -2.2412
C -0.5544 0.7077 3.1695
SMILES: O=C(O)O/N=C\[C@@H]1CC[C@@]2(SCc3ccccc3)CCCC[C@H]12

26
C7H15N3O
H 1.0783 2.6439 1.2170
H -3.6696 0.5187 1.7613
H 1.8173 -1.0441 -2.3138
H -0.3070 0.2541 -1.2854
H 2.1317 1.3522 -1.1173
H 3.0892 -1.0042 0.2992
N 1.9679 -1.4106 -1.3816
H 0.0279 -2.1875 -1.3291
N -1.2117 -0.5189 0.3757
N 2.2509 0.7866 -0.2840
H -3.3654 -1.2130 1.5566
H 0.1910 2.5382 -0.3126
C -2.3947 0.1025 0.1162
H 3.7380 -0.3353 -1.1996
C 2.8241 -0.5012 -0.6337
C 0.9663 0.6619 0.4004
H -1.1786 -1.1884 1.1243
H 0.8700 -2.1305 0.2156
H -4.4443 -0.3470 0.4397
O -2.5235 0.9262 -0.7722
H -0.5651 1.9813 1.1706
C 0.6871 -1.5768 -0.7129
H 1.1717 0.1824 1.3663
C 0.3823 2.0395 0.6387
C -3.5353 -0.2763 1.0294
C 0.0016 -0.2537 -0.3690
SMILES: CC(=O)N[C@@H]1CNCN[C@H]1C

24
C11H11NO
C 1.4878 -2.9576 1.5282
H 2.3014 -2.2480 1.6612
C 0.7645 -0.4718 -0.2319
C -0.9519 2.8384 -1.0420
H 1.4836 -3.6948 2.3253
C 1.9085 -1.1477 -0.7670
H 1.6510 -3.4564 0.5742
H -2.6720 2.3457 -2.0286
N -2.3809 2.9885 -1.3037
H -0.6653 3.6228 -0.3387
C -1.4750 0.9864 0.5916
H 3.7292 -2.0980 -1.7311
C 2.8781 -1.6417 -1.2901
C -0.0565 -0.9772 0.7907
C -0.6576 1.4991 -0.4182
O -0.7848 -2.7551 2.1380
C -1.1753 -0.2304 1.1759
C 0.4418 0.7594 -0.8240
H 1.0751 1.1254 -1.6213
H -2.3460 1.5467 0.8996
H -0.3198 2.9589 -1.9280
C 0.1470 -2.2751 1.5224
H -1.8031 -0.6393 1.9539
H -2.5800 3.9216 -1.6363
SMILES: C#Cc1cc(CN)ccc1C(C)=O

13
C2H6N2OS2
C 0.8059 -0.4894 -0.8250
H -1.7095 0.6896 2.2981
H -0.7895 0.7394 -0.8553
N 0.4438 -0.8461 0.4627
S 2.0445 -1.2659 -1.5757
H -0.2719 -0.2036 2.8558
H 0.0696 0.2164 -3.6035
N 0.0786 0.5382 -1.3272
C -0.7014 0.3766 2.0411
O -0.8388 -0.4298 0.8712
S 0.3717 1.2645 -2.8194
H -0.0742 1.2428 1.8359
H 0.5712 -1.8327 0.6413
SMILES: CONC(=S)NS